Computed conformers (gas phase, atoms numbered as in the SMILES, hydrogens last, ±0.4 kJ/mol)

CC#C[C@H]1O[C@@H]1C1CCC1

conformer,shape,energy above the lowest (kJ/mol)
1,O5-C6-C7-C8 -40°,0.0
2,O5-C6-C7-C8 72°,4.6
3,O5-C6-C7-C8 -53°,6.2
4,O5-C6-C7-C8 -44°,6.5

C#CC[C@](O)(CC(C)=O)OC

conformer,shape,energy above the lowest (kJ/mol)
1,C2-C3-C4-O5 -174°; C3-C4-O5-H15 -162°; C3-C4-C6-C7 -178°; C4-C6-C7-C8 121°; C3-C4-O10-C11 -58°; hydrogen bond O5-H···O9 1.95 Å,0.0
2,C2-C3-C4-O5 -178°; C3-C4-O5-H15 -72°; C3-C4-C6-C7 65°; C4-C6-C7-C8 -162°; C3-C4-O10-C11 -58°; hydrogen bond O5-H···O9 1.96 Å,9.7
3,C2-C3-C4-O5 -45°; C3-C4-O5-H15 -160°; C3-C4-C6-C7 -177°; C4-C6-C7-C8 119°; C3-C4-O10-C11 -66°; hydrogen bond O5-H···O9 1.95 Å,13.0
4,C2-C3-C4-O5 -49°; C3-C4-O5-H15 45°; C3-C4-C6-C7 -56°; C4-C6-C7-C8 -90°; C3-C4-O10-C11 -170°,15.4
5,C2-C3-C4-O5 72°; C3-C4-O5-H15 -105°; C3-C4-C6-C7 81°; C4-C6-C7-C8 -141°; C3-C4-O10-C11 -67°; hydrogen bond O5-H···O9 1.81 Å,15.5

CO[C@H]1CC[C@H](F)[C@H](Br)C1

conformer,shape,energy above the lowest (kJ/mol)
1,C1-O2-C3-C4 167°; O2 on C3 axial; F7 on C6 axial; Br9 on C8 equatorial,0.0
2,C1-O2-C3-C4 160°; O2 on C3 equatorial; F7 on C6 equatorial; Br9 on C8 axial,6.1
3,C1-O2-C3-C4 -55°; O2 on C3 equatorial; F7 on C6 equatorial; Br9 on C8 axial,17.0
4,C1-O2-C3-C4 170°,25.7

CO[C@H]1CC[C@@H](F)[C@H](Br)C1

conformer,shape,energy above the lowest (kJ/mol)
1,C1-O2-C3-C4 169°; O2 on C3 axial; F7 on C6 equatorial; Br9 on C8 equatorial,0.0
2,C1-O2-C3-C4 71°; O2 on C3 axial; F7 on C6 equatorial; Br9 on C8 equatorial,0.0
3,C1-O2-C3-C4 161°; O2 on C3 equatorial; F7 on C6 axial; Br9 on C8 axial,0.1
4,C1-O2-C3-C4 -56°; O2 on C3 equatorial; F7 on C6 axial; Br9 on C8 axial,9.0
5,C1-O2-C3-C4 159°,25.8

CS(=O)(=O)[C@H]1CCCS[C@H]2CCC[C@H]12

conformer,shape,energy above the lowest (kJ/mol)
1,C1-S2-C5-C6 -69°,0.0
2,C1-S2-C5-C6 68°,2.4
3,C1-S2-C5-C6 157°,4.0
4,C1-S2-C5-C6 57°,7.0
5,C1-S2-C5-C6 -82°,10.2

CS(=O)(=O)[C@H]1CCCS[C@@H]2CCC[C@H]21

conformer,shape,energy above the lowest (kJ/mol)
1,C1-S2-C5-C6 69°,0.0
2,C1-S2-C5-C6 175°,1.1
3,C1-S2-C5-C6 149°,4.4
4,C1-S2-C5-C6 145°,6.4
5,C1-S2-C5-C6 -77°,8.8